## Conformers of C#CCC(=O)/C=C/CC#N (computed, isolated molecules, atoms numbered as in the SMILES, hydrogens last, ±0.1 kcal/mol)

| conformer | shape | ΔE (kcal/mol) |
| --- | --- | --- |
| 1 | C2-C3-C4-O5 132°; C3-C4-C6-C7 179°; C6-C7-C8-C9 -1° | 0.00 |
| 2 | C2-C3-C4-O5 0°; C3-C4-C6-C7 -180°; C6-C7-C8-C9 0° | 0.83 |
| 3 | C2-C3-C4-O5 116°; C3-C4-C6-C7 -1°; C6-C7-C8-C9 0° | 0.87 |
| 4 | C2-C3-C4-O5 -132°; C3-C4-C6-C7 173°; C6-C7-C8-C9 124° | 1.32 |
| 5 | C2-C3-C4-O5 134°; C3-C4-C6-C7 178°; C6-C7-C8-C9 125° | 1.44 |